## Conformers (computed, isolated molecules, atoms numbered as in the SMILES, hydrogens last, ±0.4 kJ/mol)

### N#C[C@H]1NC[C@](F)(/N=C/c2ccncc2)[C@@H]1Cl

conformer	shape	ΔE (kJ/mol)
1	C5-C6-N8-C9 121°; N8-C9-C10-C11 -3°	0.0
2	C5-C6-N8-C9 118°; N8-C9-C10-C11 178°	4.7
3	C5-C6-N8-C9 116°; N8-C9-C10-C11 -3°	4.8

### N#C[C@H]1NC[C@](F)(/N=C\c2ccncc2)[C@H]1Cl

conformer	shape	ΔE (kJ/mol)
1	C5-C6-N8-C9 103°; N8-C9-C10-C11 -45°	0.0
2	C5-C6-N8-C9 121°; N8-C9-C10-C11 -63°	1.8
3	C5-C6-N8-C9 138°; N8-C9-C10-C11 47°	3.0
4	C5-C6-N8-C9 113°; N8-C9-C10-C11 134°	4.6
5	C5-C6-N8-C9 111°; N8-C9-C10-C11 -47°	5.1

### N#C[C@H]1NC[C@@](F)(/N=C/c2ccncc2)[C@@H]1Cl

conformer	shape	ΔE (kJ/mol)
1	C5-C6-N8-C9 -126°; N8-C9-C10-C11 -179°	0.0
2	C5-C6-N8-C9 -131°; N8-C9-C10-C11 -180°	0.3
3	C5-C6-N8-C9 65°; N8-C9-C10-C11 179°	20.6

### N#C[C@H]1NC[C@H]1C(F)(F)F

conformer	shape	ΔE (kJ/mol)
1	C5-C6-C7-F8 165°	0.0
2	C5-C6-C7-F8 171°	4.4